## Geometry, computed (gas phase, Å, at the energy minimum)

25
C10H11ClO2Si
Si -3.81 0.71 1.40
C 2.11 -0.12 -1.01
H -4.04 -0.66 0.91
C -0.04 0.10 0.29
H 0.37 -2.49 0.66
C 2.20 -2.84 -0.40
Cl 4.50 -3.22 -1.76
H 2.25 -3.89 -0.18
O -2.86 1.57 -0.99
C 1.16 -2.06 0.06
H -3.28 0.70 2.78
H 2.08 0.93 -1.26
C -1.31 2.22 0.68
H 0.82 2.07 0.25
C 3.16 -0.89 -1.49
H -1.36 3.28 0.42
C 1.10 -0.69 -0.23
O -0.92 -0.43 0.95
H -5.08 1.47 1.37
H 3.94 -0.46 -2.09
C 3.19 -2.25 -1.18
C -2.60 1.57 0.20
H -1.21 2.12 1.76
H -0.23 1.69 -1.11
C -0.12 1.58 -0.03

Structure: O=C([SiH3])CCC(=O)c1ccc(Cl)cc1

22
C8H10O2SSi
C -4.11 -0.48 0.27
H 1.65 2.72 -2.27
H 0.66 -1.26 1.50
Si 2.66 2.32 -1.27
H -5.16 -0.26 0.16
H 2.20 0.73 1.21
S -2.96 0.73 -0.07
H 2.54 3.12 -0.04
C -2.12 -1.56 0.69
C -1.66 -0.32 0.32
C -3.53 -1.65 0.67
H -1.47 -2.38 0.97
O 2.45 -0.32 -1.86
C -0.28 0.16 0.20
H -4.09 -2.54 0.93
O -0.05 1.30 -0.15
H 0.82 -1.60 -0.22
C 2.43 0.45 -0.92
C 2.18 -0.08 0.48
H 2.98 -0.79 0.71
H 4.01 2.50 -1.84
C 0.84 -0.80 0.53

Structure: O=C([SiH3])CCC(=O)c1cccs1

17
C6H6O5
O 0.46 2.46 -2.35
H -1.50 -0.64 0.83
H 0.40 -0.34 -3.37
C 0.35 1.27 -2.46
H 0.45 1.68 0.25
O 1.62 -0.58 1.01
H -1.03 0.55 2.02
O -0.74 -2.16 2.95
C -0.40 1.05 0.01
C -0.11 0.37 -1.30
H 1.24 -2.50 2.64
H -1.24 1.72 -0.15
O -0.24 -0.81 -1.50
C 0.52 -0.78 1.45
O 0.58 0.59 -3.57
C -0.70 0.05 1.11
C 0.32 -1.92 2.44

Structure: O=CC(=O)CCC(=O)C(=O)O

20
C7H8O5
C 0.26 2.89 0.62
C -0.69 -3.60 -0.91
O 1.23 2.64 1.28
H -1.40 1.80 -0.10
C -0.37 1.99 -0.40
H 1.38 0.11 1.18
O 0.24 -4.35 -0.76
C -0.66 -2.16 -0.39
H -1.62 -3.88 -1.41
O -1.66 -1.49 -0.53
H 1.42 -1.85 -0.43
H -0.35 -0.05 1.32
O 0.76 0.32 -1.65
C 0.60 -1.68 0.27
C 0.34 0.66 -0.57
O -0.40 4.06 0.71
C 0.49 -0.22 0.65
H -0.40 2.50 -1.36
H 0.06 4.59 1.37
H 0.79 -2.31 1.13

Structure: O=CC(=O)CCC(=O)CC(=O)O